## Calculated isomers (isolated molecules, 298.15 K)

### C10H11NO3S (±3 kJ/mol)

isomer,ΔH relative to the lowest isomer listed (kJ/mol)
CC(=O)Nc1cccc(C(=O)OCS)c1,0.0
COC(=O)CC(=O)Nc1cccc(S)c1,9.5
O=C1NC(=O)[C@@H](c2cccs2)[C@@H]1CCO,9.8
COC(=O)CNC(=O)c1cccc(S)c1,16.8
CSCC(=O)OC(=O)Cc1ccncc1,58.5
COC(=O)CSc1ccnc(C(C)=O)c1,76.4
CS(=O)(=O)[C@@H]1Cc2c(C=O)cccc2N1,105.5
NC(=O)COC(=S)COc1ccccc1,109.9
CS(=O)(=O)C[C@@H](O)c1ccc(C#N)cc1,119.9
COc1ccc2c(S(C)(=O)=O)c[nH]c2c1,130.9
C[S@@](=O)CC(O)(O)c1ccc(C#N)cc1,131.9
C#Cc1cccc(S(N)(=O)=O)c1CCO,258.7

### C11H16O (±0.9 kJ/mol)

isomer,ΔH relative to the lowest isomer listed (kJ/mol)
C=CC[C@@H]1CC[C@@H](CC=C)C1=O,0.0
C=CC[C@@H]1CC[C@H](CC=C)C1=O,4.6